# Conformers of N#C[C@@H]1C=CCC[C@@H]1CO, calculated (isolated molecules, atoms numbered as in the SMILES, hydrogens last, ±0.1 kcal/mol)

conformer,shape,relative energy (kcal/mol)
1,C7-C8-C9-O10 -180°; C8-C9-O10-H21 170°,0.00
2,C7-C8-C9-O10 -43°; C8-C9-O10-H21 -70°,1.02
3,C7-C8-C9-O10 67°; C8-C9-O10-H21 -174°,1.06
4,C7-C8-C9-O10 -180°; C8-C9-O10-H21 -74°,1.15
5,C7-C8-C9-O10 55°; C8-C9-O10-H21 74°,2.17